## Reaction thermochemistry (computed, isolated molecules, 298.15 K, ±4 kJ/mol)

reaction: type | ΔH (kJ/mol) | Gibbs energy of reaction (kJ/mol) | log10 K
CN(C)CC(=O)O + Nc1cccc(C(F)(F)F)c1 ⇌ CN(C)CC(=O)Nc1cccc(C(F)(F)F)c1 + water, O: reverse of the hydrolysis of the C(=O)-N bond | -21 | -13 | 2.3
CN(C)CC(=O)Nc1ccc([N+](=O)[O-])c(CN)c1 + water, O ⇌ CN(C)CC(=O)Nc1cccc(CN)c1 + nitric acid, O[N+](=O)[O-]: reverse of the nitration of the aromatic ring with nitric acid | 125 | 115 | -20.2
CCN(C)C + O=CNc1cccc(CO)c1 ⇌ CN(C)CC(=O)Nc1cccc(CO)c1 + methane, C: reverse of the exchange of groups with methane | -48 | -37 | 6.5
CN(C)CC(=O)Nc1ccc([N+](=O)[O-])c(N(C)C)c1 + water, O ⇌ CN(C)CC(=O)Nc1cccc(N(C)C)c1 + nitric acid, O[N+](=O)[O-]: reverse of the nitration of the aromatic ring with nitric acid | 104 | 95 | -16.6